Tautomeric equilibria, computed (gas phase, 298.15 K, ±1.6 kJ/mol)

tautomer A	tautomer B	ΔH (A to B) (kJ/mol)	ΔG (A to B) (kJ/mol)
[O-][NH+](O)C1=NSCC1	O=[N+]([O-])C1CCSN1	-78.4	-76.8
[O-][N+](O)=C1CCSN1	O=[N+]([O-])C1CCSN1	-43.9	-43.6
[O-][NH+](O)C1=CCSN1	O=[N+]([O-])C1CCSN1	-134.9	-134.0
[O-][N+](O)=C1CCc2[nH]ccc2C1	O=[N+]([O-])C1CCc2[nH]ccc2C1	-48.9	-48.4
[O-][N+](O)=C1CNCO1	O=[N+]([O-])C1CNCO1	-70.4	-69.1
[O-][NH+](O)C1=NCCC1Cl	O=[N+]([O-])C1NCCC1Cl	-108.4	-106.6
[O-][NH+](O)C1=C(Cl)CCN1	O=[N+]([O-])C1NCCC1Cl	-146.2	-143.6
[O-][N+](O)=C1NCCC1Cl	O=[N+]([O-])C1NCCC1Cl	-37.7	-36.6